Conformers of O=C(N[C@@H]1CNc2ncsc2C1)[C@@H]1C[C@@H](S)c2[nH]ccc21, computed (gas phase, atoms numbered as in the SMILES, hydrogens last, machine-learned potential, ±0.004 eV):

conformer  shape                                                                        relative energy (eV)
1          O1-C2-N3-C4 15°; C2-N3-C4-C5 -178°; O1-C2-C13-C14 -80°; C14-C15-S16-H34 60°  0.000
2          O1-C2-N3-C4 14°; C2-N3-C4-C5 -174°; O1-C2-C13-C14 14°; C14-C15-S16-H34 -85°  0.069
3          O1-C2-N3-C4 13°; C2-N3-C4-C5 -173°; O1-C2-C13-C14 14°; C14-C15-S16-H34 66°   0.081
4          O1-C2-N3-C4 12°; C2-N3-C4-C5 -172°; O1-C2-C13-C14 14°; C14-C15-S16-H34 -73°  0.096